Reaction enthalpies from bond strengths (computed, isolated molecules, 298.15 K, bond dissociation enthalpies in kcal/mol, machine-learned potential, ±0.5 kcal/mol)

OCc1c[nH]c(CO)n1 + [H][H] -> OCc1c[nH]cn1 + CO: ΔH -2.7 kcal/mol
  broken: C-C in OCc1c[nH]c(CO)n1 106.2, H-H in [H][H] 104.1
  formed: C-H in OCc1c[nH]cn1 117.0, C-H in CO 96.0